Conformers, calculated (gas phase, atoms numbered as in the SMILES, hydrogens last, ±0.1 kcal/mol)

**O=[N+]([O-])c1ccc(C/C=C\C(F)F)cc1**

conformer	shape	ΔE (kcal/mol)
1	O1-N2-C4-C5 180°; C6-C7-C8-C9 -61°; C7-C8-C9-C10 109°; C9-C10-C11-F12 -103°	0.00
2	O1-N2-C4-C5 1°; C6-C7-C8-C9 115°; C7-C8-C9-C10 111°; C9-C10-C11-F12 -99°	0.01
3	O1-N2-C4-C5 2°; C6-C7-C8-C9 -110°; C7-C8-C9-C10 -110°; C9-C10-C11-F12 -147°	0.04

**O=[N+]([O-])c1ccc(C/C=C/CCl)cc1**

conformer	shape	ΔE (kcal/mol)
1	O1-N2-C4-C5 -179°; C6-C7-C8-C9 -128°; C7-C8-C9-C10 -115°; C9-C10-C11-Cl12 -114°	0.00
2	O1-N2-C4-C5 -179°; C6-C7-C8-C9 94°; C7-C8-C9-C10 0°; C9-C10-C11-Cl12 -116°	0.12
3	O1-N2-C4-C5 179°; C6-C7-C8-C9 99°; C7-C8-C9-C10 118°; C9-C10-C11-Cl12 -117°	0.35
4	O1-N2-C4-C5 -180°; C6-C7-C8-C9 -89°; C7-C8-C9-C10 0°; C9-C10-C11-Cl12 0°	0.61

**O=[N+]([O-])c1ccc(C/C=C/F)cc1**

conformer	shape	ΔE (kcal/mol)
1	O1-N2-C4-C5 -1°; C6-C7-C8-C9 -133°; C7-C8-C9-C10 -119°	0.00
2	O1-N2-C4-C5 1°; C6-C7-C8-C9 62°; C7-C8-C9-C10 -118°	0.06
3	O1-N2-C4-C5 0°; C6-C7-C8-C9 -89°; C7-C8-C9-C10 0°	0.24

**O=[N+]([O-])c1ccc(C/C=C\F)cc1**

conformer	shape	ΔE (kcal/mol)
1	O1-N2-C4-C5 178°; C6-C7-C8-C9 -60°; C7-C8-C9-C10 117°	0.00
2	O1-N2-C4-C5 3°; C6-C7-C8-C9 -111°; C7-C8-C9-C10 -109°	0.03

**O=[N+]([O-])c1ccc(C/C=C/c2ccncc2)cc1**

conformer	shape	ΔE (kcal/mol)
1	O1-N2-C4-C5 179°; C6-C7-C8-C9 -90°; C7-C8-C9-C10 -3°; C9-C10-C11-C12 -17°	0.00
2	O1-N2-C4-C5 3°; C6-C7-C8-C9 62°; C7-C8-C9-C10 -118°; C9-C10-C11-C12 175°	0.05
3	O1-N2-C4-C5 180°; C6-C7-C8-C9 45°; C7-C8-C9-C10 -116°; C9-C10-C11-C12 -166°	0.09
4	O1-N2-C4-C5 -178°; C6-C7-C8-C9 75°; C7-C8-C9-C10 -115°; C9-C10-C11-C12 18°	0.27

**O=[N+]([O-])c1ccc(C/C=C\c2ccncc2)cc1**

conformer	shape	ΔE (kcal/mol)
1	O1-N2-C4-C5 -1°; C6-C7-C8-C9 14°; C7-C8-C9-C10 -103°; C9-C10-C11-C12 37°	0.00
2	O1-N2-C4-C5 1°; C6-C7-C8-C9 116°; C7-C8-C9-C10 126°; C9-C10-C11-C12 -137°	0.31
3	O1-N2-C4-C5 -180°; C6-C7-C8-C9 -104°; C7-C8-C9-C10 -119°; C9-C10-C11-C12 134°	0.39
4	O1-N2-C4-C5 -1°; C6-C7-C8-C9 -45°; C7-C8-C9-C10 -105°; C9-C10-C11-C12 44°	0.67